**Conformers (calculated, gas phase, atoms numbered as in the SMILES, hydrogens last, ±0.4 kJ/mol)**

C[C@@H](c1ccncn1)[C@H](O)NN:

conformer	shape	relative energy (kJ/mol)
1	C1-C2-C3-C4 -112°; C1-C2-C9-O10 -58°; C2-C9-O10-H21 -41°; C2-C9-N11-N12 -72°; C9-N11-N12-H23 -88°; hydrogen bond O10-H···N8 1.96 Å	0.00
2	C1-C2-C3-C4 14°; C1-C2-C9-O10 -76°; C2-C9-O10-H21 176°; C2-C9-N11-N12 170°; C9-N11-N12-H23 -100°; hydrogen bond N11-H···N8 2.18 Å	1.88
3	C1-C2-C3-C4 7°; C1-C2-C9-O10 171°; C2-C9-O10-H21 33°; C2-C9-N11-N12 178°; C9-N11-N12-H23 86°; hydrogen bond O10-H···N8 1.91 Å	2.31
4	C1-C2-C3-C4 -109°; C1-C2-C9-O10 -57°; C2-C9-O10-H21 -43°; C2-C9-N11-N12 -75°; C9-N11-N12-H23 89°; hydrogen bond O10-H···N8 1.96 Å	4.02
5	C1-C2-C3-C4 66°; C1-C2-C9-O10 71°; C2-C9-O10-H21 167°; C2-C9-N11-N12 179°; C9-N11-N12-H23 -97°	12.50

C[C@@H](c1ccncn1)[C@@H]1CC[C@@H](Sc2ncc3n[nH]cc3n2)S1:

conformer	shape	relative energy (kJ/mol)
1	C1-C2-C3-C4 -114°; C1-C2-C9-C10 180°; C11-C12-S13-C14 -174°; C12-S13-C14-N15 -180°	0.00
2	C1-C2-C3-C4 25°; C1-C2-C9-C10 56°; C11-C12-S13-C14 -77°; C12-S13-C14-N15 -178°	3.08
3	C1-C2-C3-C4 52°; C1-C2-C9-C10 179°; C11-C12-S13-C14 -81°; C12-S13-C14-N15 -179°	4.33
4	C1-C2-C3-C4 52°; C1-C2-C9-C10 180°; C11-C12-S13-C14 -81°; C12-S13-C14-N15 0°	10.13

C[C@@H](c1ccncn1)[C@@H]1CC[C@H](Sc2ncc3n[nH]cc3n2)S1:

conformer	shape	relative energy (kJ/mol)
1	C1-C2-C3-C4 -113°; C1-C2-C9-C10 180°; C11-C12-S13-C14 77°; C12-S13-C14-N15 -180°	0.00
2	C1-C2-C3-C4 -115°; C1-C2-C9-C10 -179°; C11-C12-S13-C14 178°; C12-S13-C14-N15 177°	2.33
3	C1-C2-C3-C4 -110°; C1-C2-C9-C10 -179°; C11-C12-S13-C14 80°; C12-S13-C14-N15 179°	6.98
4	C1-C2-C3-C4 55°; C1-C2-C9-C10 177°; C11-C12-S13-C14 80°; C12-S13-C14-N15 179°	11.27

C[C@@H](c1ccncn1)[C@H]1CC[C@@H](Sc2ncc3n[nH]cc3n2)S1:

conformer	shape	relative energy (kJ/mol)
1	C1-C2-C3-C4 41°; C1-C2-C9-C10 177°; C11-C12-S13-C14 -78°; C12-S13-C14-N15 -179°	0.00
2	C1-C2-C3-C4 43°; C1-C2-C9-C10 -180°; C11-C12-S13-C14 -80°; C12-S13-C14-N15 -179°	2.79
3	C1-C2-C3-C4 15°; C1-C2-C9-C10 -64°; C11-C12-S13-C14 -76°; C12-S13-C14-N15 178°	3.31
4	C1-C2-C3-C4 -131°; C1-C2-C9-C10 -49°; C11-C12-S13-C14 -78°; C12-S13-C14-N15 179°	4.24
5	C1-C2-C3-C4 -121°; C1-C2-C9-C10 65°; C11-C12-S13-C14 -78°; C12-S13-C14-N15 -180°	5.12